Electron affinities of radicals (calculated, isolated molecules, 298.15 K, ±0.6 kcal/mol):

radical	anion	electron affinity (kcal/mol)
N#Cc1cc(-c2ccc([NH])cc2)on1	N#Cc1cc(-c2ccc([NH-])cc2)on1	61.2